Relaxed molecules: computed positions (Å); atoms in the order of the SMILES, hydrogens last

N#CC/C=C(\[SiH3])C1CC1

{"atoms": ["N", "C", "C", "C", "C", "Si", "C", "C", "C", "H", "H", "H", "H", "H", "H", "H", "H", "H", "H", "H"],
 "positions": [[-1.114, 2.211, 3.371], [-1.478, 1.565, 2.484], [-1.911, 0.728, 1.362], [-0.787, -0.147, 0.879], [-0.298, -0.197, -0.367], [-0.879, 0.804, -1.836], [0.848, -1.1, -0.695], [1.882, -1.48, 0.324], [2.24, -0.521, -0.778], [-2.291, 1.375, 0.574], [-2.744, 0.114, 1.712], [-0.352, -0.786, 1.642], [0.124, 1.834, -2.166], [-2.179, 1.461, -1.602], [-1.009, -0.113, -2.985], [0.626, -1.85, -1.443], [1.791, -1.073, 1.318], [2.286, -2.48, 0.278], [2.351, 0.517, -0.503], [2.891, -0.863, -1.568]]}

Angles: N1–C2–C3 179°, C2–C3–C4 111°, C3–C4–C5 126°, C4–C5–Si6 127°, C4–C5–C7 120°, Si6–C5–C7 113°, C5–C7–C8 122°, C5–C7–C9 119°, C8–C7–C9 60°, C7–C8–C9 60°, C7–C9–C8 60°

C4=C5 Z: C3 and Si6 on the same side

CC(=O)O/C=C\[C@H]1C[C@H]1CCO

{"atoms": ["C", "C", "O", "O", "C", "C", "C", "C", "C", "C", "C", "O", "H", "H", "H", "H", "H", "H", "H", "H", "H", "H", "H", "H", "H", "H"],
 "positions": [[1.563, 4.111, 1.836], [1.376, 3.636, 0.429], [1.746, 4.2, -0.563], [0.707, 2.451, 0.42], [0.442, 1.886, -0.816], [-0.191, 0.718, -0.888], [-0.663, -0.057, 0.271], [-1.868, -0.958, 0.128], [-0.502, -1.561, 0.319], [0.168, -2.324, -0.795], [-0.192, -3.8, -0.762], [-1.572, -4.029, -0.995], [2.19, 4.994, 1.837], [0.592, 4.343, 2.269], [2.013, 3.323, 2.435], [0.779, 2.461, -1.663], [-0.372, 0.335, -1.882], [-0.56, 0.446, 1.22], [-2.3, -1.029, -0.861], [-2.576, -0.981, 0.942], [-0.295, -1.95, 1.309], [1.253, -2.223, -0.71], [-0.123, -1.917, -1.764], [0.112, -4.234, 0.197], [0.335, -4.335, -1.549], [-2.062, -3.5, -0.362]]}

Angles: C1–C2–O3 126°, C1–C2–O4 110°, O3–C2–O4 124°, C2–O4–C5 117°, O4–C5–C6 120°, C5–C6–C7 125°, C6–C7–C8 120°, C6–C7–C9 121°, C8–C7–C9 60°, C7–C8–C9 60°, C7–C9–C8 60°, C7–C9–C10 122°, C8–C9–C10 121°, C9–C10–C11 112°, C10–C11–O12 113°

C5=C6 Z: O4 and C7 on the same side

O=C[C@H](COc1ccccc1)OC(F)(F)F

{"atoms": ["O", "C", "C", "C", "O", "C", "C", "C", "C", "C", "C", "O", "C", "F", "F", "F", "H", "H", "H", "H", "H", "H", "H", "H", "H"],
 "positions": [[-0.081, -3.107, 2.525], [-1.043, -2.796, 1.873], [-0.93, -1.949, 0.615], [-0.054, -0.742, 0.846], [0.19, -0.168, -0.416], [0.878, 1.013, -0.438], [1.003, 1.611, -1.691], [1.684, 2.81, -1.815], [2.248, 3.423, -0.697], [2.12, 2.819, 0.545], [1.437, 1.61, 0.686], [-2.235, -1.492, 0.241], [-2.83, -2.18, -0.746], [-4.037, -1.687, -0.925], [-2.941, -3.485, -0.45], [-2.161, -2.108, -1.896], [-2.066, -3.102, 2.143], [-0.497, -2.554, -0.184], [0.869, -1.072, 1.326], [-0.571, -0.037, 1.503], [0.556, 1.124, -2.545], [1.775, 3.27, -2.789], [2.777, 4.359, -0.794], [2.553, 3.281, 1.419], [1.357, 1.156, 1.662]]}

Angles: O1–C2–C3 122°, C2–C3–C4 111°, C2–C3–O12 109°, C4–C3–O12 108°, C3–C4–O5 107°, C4–O5–C6 117°, O5–C6–C7 115°, O5–C6–C11 124°, C7–C6–C11 120°, C6–C7–C8 120°, C7–C8–C9 121°, C8–C9–C10 119°, C9–C10–C11 121°, C6–C11–C10 119°, C3–O12–C13 116°, O12–C13–F14 108°, O12–C13–F15 112°, O12–C13–F16 113°, F14–C13–F15 109°, F14–C13–F16 109°, F15–C13–F16 107°

C3 [C@H]: H18, C4, O12 anticlockwise seen from C2